# Calculated bond dissociation enthalpies (isolated molecules, 298.15 K, some bonds left out, machine-learned potential, ±0.5 kcal/mol)

## CC(=O)Oc1cnc(Cl)nc1

bond	radicals formed	bond dissociation enthalpy (kcal/mol)
C-H	CC(=O)Oc1[c]nc(Cl)nc1 + [H] (hydrogen atom)	108.1
C-O	CC([O])=O + Clc1nc[c]cn1	100.2
C-H	[CH2]C(=O)Oc1cnc(Cl)nc1 + [H] (hydrogen atom)	98.5
C-C	[CH3] (methyl radical) + O=[C]Oc1cnc(Cl)nc1	96.1
C-Cl	CC(=O)Oc1cn[c]nc1 + [Cl] (chlorine atom)	93.7
C-O	C[C]=O (acetyl radical) + [O]c1cnc(Cl)nc1	77.5

## CC1CCC(C(=O)O)CC1

bond	radicals formed	bond dissociation enthalpy (kcal/mol)
C-O	CC1CCC([C]=O)CC1 + [OH] (hydroxyl radical)	109.1
O-H	CC1CCC(C([O])=O)CC1 + [H] (hydrogen atom)	109.0
C-H	[CH2]C1CCC(C(=O)O)CC1 + [H] (hydrogen atom)	102.1
C-H	CC1C[CH]C(C(=O)O)CC1 + [H] (hydrogen atom)	99.7
C-H	CC1[CH]CC(C(=O)O)CC1 + [H] (hydrogen atom)	99.3
C-H	C[C]1CCC(C(=O)O)CC1 + [H] (hydrogen atom)	97.5
C-C	CC1CC[CH]CC1 + O=[C]O	92.1
C-H	CC1CC[C](C(=O)O)CC1 + [H] (hydrogen atom)	90.8
C-C	[CH3] (methyl radical) + O=C(O)C1CC[CH]CC1	89.6

## CN(C)c1cscc1Cc1ccccc1

bond	radicals formed	bond dissociation enthalpy (kcal/mol)
C-H	CN(C)c1cs[c]c1Cc1ccccc1 + [H] (hydrogen atom)	117.8
C-H	CN(C)c1[c]scc1Cc1ccccc1 + [H] (hydrogen atom)	117.3
C-H	CN(C)c1cscc1Cc1cc[c]cc1 + [H] (hydrogen atom)	112.8
C-H	CN(C)c1cscc1Cc1[c]cccc1 + [H] (hydrogen atom)	112.6
C-H	CN(C)c1cscc1Cc1c[c]ccc1 + [H] (hydrogen atom)	112.5
C-N	C[N]C + [c]1cscc1Cc1ccccc1	96.1
C-H	[CH2]N(C)c1cscc1Cc1ccccc1 + [H] (hydrogen atom)	93.4
C-C	CN(C)c1[c]csc1 + [CH2]c1ccccc1 (benzyl radical)	92.3
C-C	[CH2]c1cscc1N(C)C + [c]1ccccc1 (phenyl radical)	91.0
C-H	CN(C)c1cscc1[CH]c1ccccc1 + [H] (hydrogen atom)	81.5
C-N	[CH3] (methyl radical) + C[N]c1cscc1Cc1ccccc1	66.2

## CN1CCOC(C(=O)O)C1

bond	radicals formed	bond dissociation enthalpy (kcal/mol)
O-H	CN1CCOC(C([O])=O)C1 + [H] (hydrogen atom)	111.0
C-O	CN1CCOC([C]=O)C1 + [OH] (hydroxyl radical)	109.4
C-H	CN1C[CH]OC(C(=O)O)C1 + [H] (hydrogen atom)	98.4
C-H	CN1[CH]COC(C(=O)O)C1 + [H] (hydrogen atom)	95.5
C-H	CN1[CH]C(C(=O)O)OCC1 + [H] (hydrogen atom)	94.3
C-H	[CH2]N1CCOC(C(=O)O)C1 + [H] (hydrogen atom)	93.8
C-C	CN1C[CH]OCC1 + O=[C]O	89.3
C-N	[CH3] (methyl radical) + O=C(O)C1C[N]CCO1	81.7

## O=C(O)c1coc(C(=O)O)n1

bond	radicals formed	bond dissociation enthalpy (kcal/mol)
C-H	O=C(O)c1[c]oc(C(=O)O)n1 + [H] (hydrogen atom)	123.2
O-H	[O]C(=O)c1nc(C(=O)O)co1 + [H] (hydrogen atom)	112.3
O-H	[O]C(=O)c1coc(C(=O)O)n1 + [H] (hydrogen atom)	111.7
C-C	O=[C]O + O=C(O)c1n[c]co1	110.8
C-O	O=[C]c1nc(C(=O)O)co1 + [OH] (hydroxyl radical)	110.2
C-O	O=[C]c1coc(C(=O)O)n1 + [OH] (hydroxyl radical)	110.1
C-C	O=C(O)c1co[c]n1 + O=[C]O	108.0

## CC(C)(C)C1CN(CN)CCO1

bond	radicals formed	bond dissociation enthalpy (kcal/mol)
C-H	[CH2]C(C)(C)C1CN(CN)CCO1 + [H] (hydrogen atom)	102.3
N-H	CC(C)(C)C1CN(C[NH])CCO1 + [H] (hydrogen atom)	101.3
C-H	CC(C)(C)C1CN(CN)C[CH]O1 + [H] (hydrogen atom)	97.0
C-H	CC(C)(C)[C]1CN(CN)CCO1 + [H] (hydrogen atom)	96.0
C-H	CC(C)(C)C1CN([CH]N)CCO1 + [H] (hydrogen atom)	94.6
C-H	CC(C)(C)C1CN(CN)[CH]CO1 + [H] (hydrogen atom)	93.0
C-H	CC(C)(C)C1[CH]N(CN)CCO1 + [H] (hydrogen atom)	91.9
C-C	[CH3] (methyl radical) + C[C](C)C1CN(CN)CCO1	87.2
C-C	C[C](C)C (tert-butyl radical) + NCN1C[CH]OCC1	85.2
C-N	[CH2]N1CCOC(C(C)(C)C)C1 + [NH2] (amino radical)	80.9
C-N	CC(C)(C)C1C[N]CCO1 + [CH2]N	76.4

## CN1CCC(C(C)(C)C)CC1

bond	radicals formed	bond dissociation enthalpy (kcal/mol)
C-H	[CH2]C(C)(C)C1CCN(C)CC1 + [H] (hydrogen atom)	101.7
C-H	CN1C[CH]C(C(C)(C)C)CC1 + [H] (hydrogen atom)	99.7
C-H	CN1CC[C](C(C)(C)C)CC1 + [H] (hydrogen atom)	97.4
C-H	[CH2]N1CCC(C(C)(C)C)CC1 + [H] (hydrogen atom)	92.6
C-H	CN1[CH]CC(C(C)(C)C)CC1 + [H] (hydrogen atom)	92.1
C-C	C[C](C)C1CCN(C)CC1 + [CH3] (methyl radical)	85.8
C-C	CN1CC[CH]CC1 + C[C](C)C (tert-butyl radical)	83.8
C-N	[CH3] (methyl radical) + CC(C)(C)C1CC[N]CC1	80.7

## CC(=O)OCC(=O)OP(=O)(O)O

bond	radicals formed	bond dissociation enthalpy (kcal/mol)
O-P	CC(=O)OCC(=O)O[P](=O)O + [OH] (hydroxyl radical)	125.0
O-H	CC(=O)OCC(=O)OP([O])(=O)O + [H] (hydrogen atom)	117.7
O-P	CC(=O)OCC([O])=O + O=[P](O)O	112.9
C-O	C[C]=O (acetyl radical) + [O]CC(=O)OP(=O)(O)O	103.1
C-O	CC(=O)OC[C]=O + [O]P(=O)(O)O	102.1
C-H	[CH2]C(=O)OCC(=O)OP(=O)(O)O + [H] (hydrogen atom)	99.8
C-C	[CH3] (methyl radical) + O=[C]OCC(=O)OP(=O)(O)O	98.3
C-C	[CH2]OC(C)=O + O=[C]OP(=O)(O)O	94.0
C-H	CC(=O)O[CH]C(=O)OP(=O)(O)O + [H] (hydrogen atom)	93.0
C-O	CC([O])=O + [CH2]C(=O)OP(=O)(O)O	83.1